Relaxed molecules, computed positions (Å). Atoms in the order of the SMILES, hydrogens last

**COC[SiH2]CCC(C)=O**

Double bond: C7=O9

Positions:
C1 0.801 1.381 -2.104
O2 -0.068 1.269 -0.996
C3 -1.211 0.483 -1.310
Si4 -2.147 0.201 0.298
C5 -0.957 -0.205 1.689
C6 -0.053 -1.428 1.454
C7 1.021 -1.193 0.411
C8 2.143 -0.257 0.779
O9 0.984 -1.748 -0.667
H10 1.651 1.983 -1.792
H11 0.300 1.870 -2.944
H12 1.149 0.392 -2.418
H13 -0.902 -0.479 -1.733
H14 -1.832 0.988 -2.059
H15 -3.096 -0.916 0.097
H16 -2.912 1.409 0.671
H17 -0.356 0.681 1.897
H18 -1.559 -0.380 2.585
H19 -0.639 -2.288 1.128
H20 0.446 -1.694 2.390
H21 2.621 -0.588 1.702
H22 1.745 0.742 0.948
H23 2.871 -0.226 -0.025

**C=C[C@H](Cl)N/C=C/CC(=O)O**

Double bonds: C1=C2, C6=C7, C9=O10

Positions:
C1 -3.682 -0.397 -1.349
C2 -3.096 0.683 -0.839
C3 -1.640 0.784 -0.522
Cl4 -1.101 2.480 -1.067
N5 -0.871 -0.236 -1.095
C6 0.468 -0.415 -0.745
C7 1.135 0.238 0.209
C8 2.545 -0.107 0.556
C9 2.714 -0.492 2.004
O10 1.873 -0.423 2.859
O11 3.970 -0.921 2.251
H12 -3.129 -1.300 -1.562
H13 -4.744 -0.401 -1.547
H14 -3.674 1.569 -0.612
H15 -1.466 0.818 0.551
H16 -1.077 -0.406 -2.066
H17 0.952 -1.200 -1.311
H18 0.673 1.039 0.768
H19 3.216 0.739 0.384
H20 2.924 -0.924 -0.058
H21 4.005 -1.126 3.194